Conformers of C=C[C@@H](CC)OC/C=C\NC(C)=O (computed, isolated molecules, atoms numbered as in the SMILES, hydrogens last, machine-learned potential, ±0.4 kJ/mol)

{"conformer": "1", "shape": "C1-C2-C3-C4 119°; C2-C3-C4-C5 -176°; C2-C3-O6-C7 70°; C3-O6-C7-C8 176°; O6-C7-C8-C9 -4°; hydrogen bond N10-H···O6 1.97 Å", "delta_e_kj_per_mol": 0.00}
{"conformer": "2", "shape": "C1-C2-C3-C4 121°; C2-C3-C4-C5 -69°; C2-C3-O6-C7 158°; C3-O6-C7-C8 -70°; O6-C7-C8-C9 -33°; hydrogen bond N10-H···O6 2.06 Å", "delta_e_kj_per_mol": 2.28}
{"conformer": "3", "shape": "C1-C2-C3-C4 106°; C2-C3-C4-C5 -178°; C2-C3-O6-C7 69°; C3-O6-C7-C8 69°; O6-C7-C8-C9 -108°", "delta_e_kj_per_mol": 3.66}
{"conformer": "4", "shape": "C1-C2-C3-C4 115°; C2-C3-C4-C5 -177°; C2-C3-O6-C7 60°; C3-O6-C7-C8 -95°; O6-C7-C8-C9 -24°; hydrogen bond N10-H···O6 2.02 Å", "delta_e_kj_per_mol": 4.13}
{"conformer": "5", "shape": "C1-C2-C3-C4 120°; C2-C3-C4-C5 -64°; C2-C3-O6-C7 167°; C3-O6-C7-C8 -163°; O6-C7-C8-C9 28°; hydrogen bond N10-H···O6 2.00 Å", "delta_e_kj_per_mol": 7.43}